**Calculated effects of one substituent (isolated molecules, 298.15 K, ±2 kJ/mol)**

Bond dissociation enthalpy

substituent: molecule; product; bond dissociation enthalpy (kJ/mol)
methylthio: CSCCCCCc1ccccc1; CSC[CH]CCCc1ccccc1 + [H]; 407.7
cyclopropyl: c1ccc(CCCCCC2CC2)cc1; [CH](CCCc1ccccc1)CC1CC1 + [H]; 412.3
amino: NCCCCCc1ccccc1; NC[CH]CCCc1ccccc1 + [H]; 416.1
phosphonooxy: O=P(O)(O)OCCCCCc1ccccc1; O=P(O)(O)OC[CH]CCCc1ccccc1 + [H]; 416.9
ethynyl: C#CCCCCCc1ccccc1; C#CC[CH]CCCc1ccccc1 + [H]; 419.5

aminomethyl: CC(C)c1cnc(CN)cn1; CC(C)c1cnc(CN)[c]n1 + [H]; 443.7
benzyl: CC(C)c1cnc(Cc2ccccc2)cn1; CC(C)c1cnc(Cc2ccccc2)[c]n1 + [H]; 445.2
hydroxymethyl: CC(C)c1cnc(CO)cn1; CC(C)c1cnc(CO)[c]n1 + [H]; 445.4
cyclopropyl: CC(C)c1cnc(C2CC2)cn1; CC(C)c1cnc(C2CC2)[c]n1 + [H]; 445.5
ethyl: CCc1cnc(C(C)C)cn1; CCc1[c]nc(C(C)C)cn1 + [H]; 445.5

Proton affinity

substituent: molecule; product; proton affinity (kJ/mol)
carbamoyl: NC(=O)c1c[nH]c(C(N)=O)n1; NC(=O)c1c[nH]c(C(N)=O)[nH+]1; 894.2
phenyl: NC(=O)c1nc(-c2ccccc2)c[nH]1; NC(=O)c1[nH]cc(-c2ccccc2)[nH+]1; 918.6
ethyl: CCc1c[nH]c(C(N)=O)n1; CCc1c[nH]c(C(N)=O)[nH+]1; 923.7
cyclopropyl: NC(=O)c1nc(C2CC2)c[nH]1; NC(=O)c1[nH]cc(C2CC2)[nH+]1; 927.6
dimethylamino: CN(C)c1c[nH]c(C(N)=O)n1; CN(C)c1c[nH]c(C(N)=O)[nH+]1; 929.9